Calculated reaction enthalpies from bond strengths (isolated molecules, 298.15 K, bond dissociation enthalpies in kcal/mol, ±0.5 kcal/mol)

CCOC(=O)C(O)C=O + OO → CCOC(=O)C(O)C(=O)O + O: ΔH -87.7 kcal/mol
  broken: C-H in CCOC(=O)C(O)C=O 90.3, O-O in OO 50.1
  formed: C-O in CCOC(=O)C(O)C(=O)O 109.5, H-O in O 118.6

CCOC(=O)C(O)CC + S → CCC(O)S + CCOC=O: ΔH 9.7 kcal/mol
  broken: C-C in CCOC(=O)C(O)CC 91.0, S-H in S 90.9
  formed: C-S in CCC(O)S 73.3, C-H in CCOC=O 98.9